**Heats of reaction, calculated (isolated molecules, 298.15 K, ±0.6 kcal/mol)**

reaction	type	ΔH (kcal/mol)	ΔG (kcal/mol)
CP(CCl)C1CCN=N1 + Cl (hydrogen chloride) → CP(C)C1CCN=N1 + ClCl (chlorine)	reverse of the chlorination of a saturated carbon	25.9	25.7
CP(C)C1CC(Cl)N=N1 + Cl (hydrogen chloride) → CP(C)C1CCN=N1 + ClCl (chlorine)	reverse of the chlorination of a saturated carbon	28.3	27.8
CS(=O)(=O)C1N=NCC1Cl + Cl (hydrogen chloride) → CS(=O)(=O)C1CCN=N1 + ClCl (chlorine)	reverse of the chlorination of a saturated carbon	27.1	26.5
O=S(=O)(CCl)C1CCN=N1 + Cl (hydrogen chloride) → CS(=O)(=O)C1CCN=N1 + ClCl (chlorine)	reverse of the chlorination of a saturated carbon	22.5	21.9
CS(=O)C1(Cl)CCN=N1 + Cl (hydrogen chloride) → CS(=O)C1CCN=N1 + ClCl (chlorine)	reverse of the chlorination of a saturated carbon	29.0	28.2
O=S(CCl)C1CCN=N1 + Cl (hydrogen chloride) → CS(=O)C1CCN=N1 + ClCl (chlorine)	reverse of the chlorination of a saturated carbon	23.8	23.7
ClC1(Cl)CCN=N1 + Cl (hydrogen chloride) → ClC1CCN=N1 + ClCl (chlorine)	reverse of the chlorination of a saturated carbon	26.6	25.9
C1=CN=NC1 + Cl (hydrogen chloride) → ClC1CCN=N1	reverse of the loss of hydrogen chloride	-9.4	1.1
ClC1CC(Cl)N=N1 + Cl (hydrogen chloride) → ClC1CCN=N1 + ClCl (chlorine)	reverse of the chlorination of a saturated carbon	26.9	26.5
OC1CCN=N1 + Cl (hydrogen chloride) → ClC1CCN=N1 + O (water)	reverse of the exchange of chlorine for hydroxyl	-1.3	-1.6
CC1CCN=N1 + CCl (chloromethane) → ClCC1CCN=N1 + C (methane)	reverse of the exchange of groups with methane	-3.6	-2.1
C=C1CCN=N1 + Cl (hydrogen chloride) → ClCC1CCN=N1	reverse of the loss of hydrogen chloride	-11.6	-0.6
ClC(Cl)C1CCN=N1 + Cl (hydrogen chloride) → ClCC1CCN=N1 + ClCl (chlorine)	reverse of the chlorination of a saturated carbon	26.7	26.1
ClCC1N=NCC1Cl + Cl (hydrogen chloride) → ClCC1CCN=N1 + ClCl (chlorine)	reverse of the chlorination of a saturated carbon	28.3	27.7
OCC1CCN=N1 + Cl (hydrogen chloride) → ClCC1CCN=N1 + O (water)	reverse of the exchange of chlorine for hydroxyl	-4.5	-5.0
FC(F)C1CC(Cl)N=N1 + Cl (hydrogen chloride) → FC(F)C1CCN=N1 + ClCl (chlorine)	reverse of the chlorination of a saturated carbon	27.7	27.2
FC(F)C1N=NCC1Cl + Cl (hydrogen chloride) → FC(F)C1CCN=N1 + ClCl (chlorine)	reverse of the chlorination of a saturated carbon	27.6	26.9
CC1CCN=N1 + FCF → FC(F)C1CCN=N1 + C (methane)	reverse of the exchange of groups with methane	-6.7	-4.9